Conformers, computed (gas phase, atoms numbered as in the SMILES, hydrogens last, ±0.004 eV):

**N#CC[C@H]1C[C@@H]1/C=C\c1ccco1**

conformer: shape, ΔE (eV)
1: C2-C3-C4-C5 -33°; C5-C6-C7-C8 153°; C7-C8-C9-C10 -178°, 0.000
2: C2-C3-C4-C5 83°; C5-C6-C7-C8 147°; C7-C8-C9-C10 -177°, 0.012
3: C2-C3-C4-C5 -153°; C5-C6-C7-C8 147°; C7-C8-C9-C10 177°, 0.025
4: C2-C3-C4-C5 -152°; C5-C6-C7-C8 -174°; C7-C8-C9-C10 -176°, 0.025
5: C2-C3-C4-C5 -35°; C5-C6-C7-C8 129°; C7-C8-C9-C10 -23°, 0.034

**CC(C)(C)N(N)c1ccccc1CN**

1: C1-C2-N5-N6 68°; C2-N5-N6-H24 96°; C2-N5-C7-C8 -46°; C11-C12-C13-N14 -100°; C12-C13-N14-H32 -178°; hydrogen bond N6-H···N14 2.19 Å, 0.000
2: C1-C2-N5-N6 -54°; C2-N5-N6-H24 93°; C2-N5-C7-C8 -74°; C11-C12-C13-N14 -115°; C12-C13-N14-H32 51°, 0.017
3: C1-C2-N5-N6 58°; C2-N5-N6-H24 148°; C2-N5-C7-C8 77°; C11-C12-C13-N14 -51°; C12-C13-N14-H32 -66°, 0.057
4: C1-C2-N5-N6 63°; C2-N5-N6-H24 81°; C2-N5-C7-C8 84°; C11-C12-C13-N14 41°; C12-C13-N14-H32 -180°, 0.092

**Fc1ccc([C@H]2CN2c2ccncc2)cc1**

1: C4-C5-C6-C7 122°; C7-N8-C9-C10 53°, 0.000
2: C4-C5-C6-C7 118°; C7-N8-C9-C10 -133°, 0.002
3: C4-C5-C6-C7 -20°; C7-N8-C9-C10 138°, 0.075

**CCON(c1nn[nH]c1C(C)C)C(C)(C)C**

1: C1-C2-O3-N4 179°; C2-O3-N4-C5 -100°; O3-N4-C5-N6 -61°; N8-C9-C10-C11 58°; O3-N4-C13-C14 174°, 0.000
2: C1-C2-O3-N4 -69°; C2-O3-N4-C5 -88°; O3-N4-C5-N6 -61°; N8-C9-C10-C11 -66°; O3-N4-C13-C14 -69°, 0.025
3: C1-C2-O3-N4 89°; C2-O3-N4-C5 -99°; O3-N4-C5-N6 -44°; N8-C9-C10-C11 -28°; O3-N4-C13-C14 -67°, 0.108

**c1ccc2c(c1)NC[C@H]1CCCC[C@H]21**

1: C8 on C9 equatorial; C4 on C14 equatorial, 0.000
2: C8 on C9 equatorial; C4 on C14 equatorial, 0.039
3: differs in other angles, 0.224

**C[C@H](CC(F)(F)F)[C@H]1C[C@H](Br)CCCCN1**

1: C1-C2-C3-C4 66°; C2-C3-C4-F5 -70°; C1-C2-C8-C9 -65°, 0.000
2: C1-C2-C3-C4 163°; C2-C3-C4-F5 -170°; C1-C2-C8-C9 -70°, 0.008
3: C1-C2-C3-C4 84°; C2-C3-C4-F5 61°; C1-C2-C8-C9 71°, 0.014
4: C1-C2-C3-C4 -62°; C2-C3-C4-F5 -57°; C1-C2-C8-C9 177°, 0.024
5: C1-C2-C3-C4 179°; C2-C3-C4-F5 -46°; C1-C2-C8-C9 -62°, 0.044